**Conformers, computed (isolated molecules, atoms numbered as in the SMILES, hydrogens last, ±0.004 eV)**

CC(=O)NCC(=O)CC(F)F

{"conformer": "1", "shape": "C1-C2-N4-C5 178°; C2-N4-C5-C6 180°; N4-C5-C6-O7 3°; C5-C6-C8-C9 -135°; C6-C8-C9-F10 68°", "energy_above_the_lowest_ev": 0.000}
{"conformer": "2", "shape": "C1-C2-N4-C5 178°; C2-N4-C5-C6 -169°; N4-C5-C6-O7 -3°; C5-C6-C8-C9 127°; C6-C8-C9-F10 176°", "energy_above_the_lowest_ev": 0.000}
{"conformer": "3", "shape": "C1-C2-N4-C5 -176°; C2-N4-C5-C6 -79°; N4-C5-C6-O7 -174°; C5-C6-C8-C9 -167°; C6-C8-C9-F10 72°", "energy_above_the_lowest_ev": 0.069}
{"conformer": "4", "shape": "C1-C2-N4-C5 -175°; C2-N4-C5-C6 174°; N4-C5-C6-O7 -3°; C5-C6-C8-C9 51°; C6-C8-C9-F10 48°", "energy_above_the_lowest_ev": 0.073}
{"conformer": "5", "shape": "C1-C2-N4-C5 179°; C2-N4-C5-C6 -168°; N4-C5-C6-O7 -2°; C5-C6-C8-C9 67°; C6-C8-C9-F10 48°", "energy_above_the_lowest_ev": 0.074}

CC/C=C/C=C=O

{"conformer": "1", "shape": "C1-C2-C3-C4 118°; C3-C4-C5-C6 180°", "energy_above_the_lowest_ev": 0.000}
{"conformer": "2", "shape": "C1-C2-C3-C4 0°; C3-C4-C5-C6 -180°", "energy_above_the_lowest_ev": 0.008}
{"conformer": "3", "shape": "C1-C2-C3-C4 118°; C3-C4-C5-C6 -1°", "energy_above_the_lowest_ev": 0.065}
{"conformer": "4", "shape": "C1-C2-C3-C4 1°; C3-C4-C5-C6 0°", "energy_above_the_lowest_ev": 0.075}

O=CC/C=C\CC(=O)O

{"conformer": "1", "shape": "O1-C2-C3-C4 21°; C2-C3-C4-C5 -76°; C4-C5-C6-C7 122°; C5-C6-C7-O8 115°; C6-C7-O9-H17 -1°; hydrogen bond O9-H···O1 1.85 Å", "energy_above_the_lowest_ev": 0.000}
{"conformer": "2", "shape": "O1-C2-C3-C4 -114°; C2-C3-C4-C5 -112°; C4-C5-C6-C7 79°; C5-C6-C7-O8 -34°; C6-C7-O9-H17 177°", "energy_above_the_lowest_ev": 0.014}
{"conformer": "3", "shape": "O1-C2-C3-C4 -112°; C2-C3-C4-C5 72°; C4-C5-C6-C7 140°; C5-C6-C7-O8 6°; C6-C7-O9-H17 -179°", "energy_above_the_lowest_ev": 0.024}
{"conformer": "4", "shape": "O1-C2-C3-C4 -113°; C2-C3-C4-C5 78°; C4-C5-C6-C7 -143°; C5-C6-C7-O8 -3°; C6-C7-O9-H17 -180°", "energy_above_the_lowest_ev": 0.024}
{"conformer": "5", "shape": "O1-C2-C3-C4 -113°; C2-C3-C4-C5 74°; C4-C5-C6-C7 -126°; C5-C6-C7-O8 1°; C6-C7-O9-H17 -179°", "energy_above_the_lowest_ev": 0.026}